Bonds broken and formed, calculated (gas phase, 298.15 K, bond dissociation enthalpies in kcal/mol, machine-learned potential, ±0.5 kcal/mol)

O=CCOC(=O)O + hydrogen sulfide (S) → O=CCS + O=C(O)O: ΔH -6.6 kcal/mol
  broken: C-O in O=CCOC(=O)O 80.0, S-H in hydrogen sulfide (S) 90.9
  formed: C-S in O=CCS 67.1, O-H in O=C(O)O 110.4

N=CCCC(=O)O + ammonia (N) → hydroxylamine (NO) + N=CCCC=O: ΔH 63.7 kcal/mol
  broken: O-C in N=CCCC(=O)O 109.9, N-H in ammonia (N) 107.2
  formed: O-N in hydroxylamine (NO) 63.6, C-H in N=CCCC=O 89.8